## Proton affinities of C#Cc1ccc(C(N)=O)s1, calculated (isolated molecules, 298.15 K, machine-learned potential, ±0.02 eV)

ion formed,atom,proton affinity (eV)
C#Cc1ccc(C(N)=[OH+])s1,O,9.153